Calculated bond strengths (gas phase, 298.15 K, some bonds left out, ±0.02 eV):

CC(CCN(C)C)C(F)(F)F

bond: radicals formed | bond dissociation enthalpy (eV)
C-F: CC(CCN(C)C)[C](F)F + fluorine atom, [F] | 5.554
C-H: [CH2]C(CCN(C)C)C(F)(F)F + hydrogen atom, [H] | 4.456
C-C: C[CH]CCN(C)C + F[C](F)F | 4.379
C-H: C[C](CCN(C)C)C(F)(F)F + hydrogen atom, [H] | 4.320
C-H: CC([CH]CN(C)C)C(F)(F)F + hydrogen atom, [H] | 4.313
C-H: [CH2]N(C)CCC(C)C(F)(F)F + hydrogen atom, [H] | 4.023
C-H: CC(C[CH]N(C)C)C(F)(F)F + hydrogen atom, [H] | 3.996
C-C: methyl radical, [CH3] + CN(C)CC[CH]C(F)(F)F | 3.956
C-C: C[CH]C(F)(F)F + [CH2]CN(C)C | 3.934
C-C: [CH2]C(C)C(F)(F)F + [CH2]N(C)C | 3.582
C-N: [CH2]CC(C)C(F)(F)F + C[N]C | 3.472
C-N: C[N]CCC(C)C(F)(F)F + methyl radical, [CH3] | 3.408

OC1CN=NN1

O-H: [O]C1CN=NN1 + hydrogen atom, [H] | 4.643
N-H: OC1CN=N[N]1 + hydrogen atom, [H] | 4.309
C-H: O[C]1CN=NN1 + hydrogen atom, [H] | 4.193
C-O: hydroxyl radical, [OH] + [CH]1CN=NN1 | 3.985
C-H: OC1[CH]N=NN1 + hydrogen atom, [H] | 3.709

CSC(=S)Cc1ccccc1

C-H: CSC(=S)Cc1cc[c]cc1 + hydrogen atom, [H] | 4.895
C-H: CSC(=S)Cc1[c]cccc1 + hydrogen atom, [H] | 4.891
C-H: CSC(=S)Cc1c[c]ccc1 + hydrogen atom, [H] | 4.884
C-H: [CH2]SC(=S)Cc1ccccc1 + hydrogen atom, [H] | 4.122
C-C: [CH2]C(=S)SC + phenyl radical, [c]1ccccc1 | 3.928
C-H: CSC(=S)[CH]c1ccccc1 + hydrogen atom, [H] | 3.543
C-S: C[S] + S=[C]Cc1ccccc1 | 3.365
C-C: CS[C]=S + benzyl radical, [CH2]c1ccccc1 | 2.998
C-S: methyl radical, [CH3] + [S]C(=S)Cc1ccccc1 | 2.982

N#Cc1ccc(COC(=N)CO)cc1

C-C: [C]#N + N=C(CO)OCc1cc[c]cc1 | 5.808
C-H: N#Cc1[c]cc(COC(=N)CO)cc1 + hydrogen atom, [H] | 4.963
C-H: N#Cc1c[c]c(COC(=N)CO)cc1 + hydrogen atom, [H] | 4.922
O-H: N#Cc1ccc(COC(=N)C[O])cc1 + hydrogen atom, [H] | 4.580
C-C: N#Cc1cc[c]cc1 + [CH2]OC(=N)CO | 4.438
N-H: [N]=C(CO)OCc1ccc(C#N)cc1 + hydrogen atom, [H] | 4.356
C-O: N#Cc1ccc(C[O])cc1 + N=[C]CO | 4.266
C-C: N#Cc1ccc(CO[C]=N)cc1 + [CH2]O | 3.972
C-H: N#Cc1ccc([CH]OC(=N)CO)cc1 + hydrogen atom, [H] | 3.831
C-O: [CH2]C(=N)OCc1ccc(C#N)cc1 + hydroxyl radical, [OH] | 3.817
C-H: N#Cc1ccc(COC(=N)[CH]O)cc1 + hydrogen atom, [H] | 3.712
C-O: [CH2]c1ccc(C#N)cc1 + N=C([O])CO | 2.862

COCC1CCCO1

C-H: COCC1C[CH]CO1 + hydrogen atom, [H] | 4.285
C-H: COCC1[CH]CCO1 + hydrogen atom, [H] | 4.269
C-H: [CH2]OCC1CCCO1 + hydrogen atom, [H] | 4.167
C-H: CO[CH]C1CCCO1 + hydrogen atom, [H] | 4.125
C-H: COCC1CC[CH]O1 + hydrogen atom, [H] | 4.058
C-H: COC[C]1CCCO1 + hydrogen atom, [H] | 4.011
C-O: methoxy radical, C[O] + [CH2]C1CCCO1 | 3.753
C-O: methyl radical, [CH3] + [O]CC1CCCO1 | 3.615
C-C: [CH2]OC + [CH]1CCCO1 | 3.557

CC(CCC1CC1)C(C)(C)C

C-H: CC(CCC1[CH]C1)C(C)(C)C + hydrogen atom, [H] | 4.712
C-H: CC(CC[C]1CC1)C(C)(C)C + hydrogen atom, [H] | 4.601
C-H: [CH2]C(C)(C)C(C)CCC1CC1 + hydrogen atom, [H] | 4.397
C-H: [CH2]C(CCC1CC1)C(C)(C)C + hydrogen atom, [H] | 4.347
C-C: [CH2]CC(C)C(C)(C)C + [CH]1CC1 | 4.238
C-H: CC([CH]CC1CC1)C(C)(C)C + hydrogen atom, [H] | 4.238
C-H: CC(C[CH]C1CC1)C(C)(C)C + hydrogen atom, [H] | 4.179
C-H: C[C](CCC1CC1)C(C)(C)C + hydrogen atom, [H] | 4.171
C-C: methyl radical, [CH3] + CC(C)(C)[CH]CCC1CC1 | 3.731
C-C: C[CH]C(C)(C)C + [CH2]CC1CC1 | 3.703
C-C: [CH2]C(C)C(C)(C)C + [CH2]C1CC1 | 3.685
C-C: C[C](C)C(C)CCC1CC1 + methyl radical, [CH3] | 3.680
C-C: C[CH]CCC1CC1 + tert-butyl radical, C[C](C)C | 3.545

C=CCC(=O)C(=O)O

C-H: [CH]=CCC(=O)C(=O)O + hydrogen atom, [H] | 4.825
C-H: C=[C]CC(=O)C(=O)O + hydrogen atom, [H] | 4.736
C-O: C=CCC(=O)[C]=O + hydroxyl radical, [OH] | 4.661
C-C: vinyl radical, [CH]=C + [CH2]C(=O)C(=O)O | 4.009
C-C: C=CC[C]=O + O=[C]O | 3.498
C-H: C=C[CH]C(=O)C(=O)O + hydrogen atom, [H] | 3.402
C-C: allyl radical, [CH2]C=C + O=[C]C(=O)O | 3.148

C=NOC(=O)CC(C)C

C-H: [CH]=NOC(=O)CC(C)C + hydrogen atom, [H] | 4.531
C-H: [CH2]C(C)CC(=O)ON=C + hydrogen atom, [H] | 4.419
C-H: C=NOC(=O)C[C](C)C + hydrogen atom, [H] | 4.210
C-H: C=NOC(=O)[CH]C(C)C + hydrogen atom, [H] | 4.095
C-C: C=NO[C]=O + [CH2]C(C)C | 3.987
C-C: C=NOC(=O)C[CH]C + methyl radical, [CH3] | 3.873
C-C: [CH2]C(=O)ON=C + isopropyl radical, C[CH]C | 3.681
C-O: C=N[O] + CC(C)C[C]=O | 3.119
N-O: C=[N] + CC(C)CC([O])=O | 2.139